Computed bonds broken and formed (gas phase, 298.15 K, bond dissociation enthalpies in kJ/mol, ±2 kJ/mol)

CCc1cc(C(C)=O)[nH]n1 + ammonia, N -> CCc1cc(N)[nH]n1 + acetaldehyde, CC=O: ΔH 69.4 kJ/mol
  broken: C-C in CCc1cc(C(C)=O)[nH]n1 446.8, N-H in ammonia, N 448.6
  formed: C-N in CCc1cc(N)[nH]n1 453.1, C-H in acetaldehyde, CC=O 372.9